Conformers of O/N=C/c1nnsc1Cl, calculated (gas phase, atoms numbered as in the SMILES, hydrogens last, ±0.4 kJ/mol):

conformer	shape	ΔE (kJ/mol)
1	H10-O1-N2-C3 180°; N2-C3-C4-N5 180°	0.00
2	H10-O1-N2-C3 -180°; N2-C3-C4-N5 0°	5.42